Bond strengths (computed, isolated molecules, 298.15 K, ±0.02 eV)

C#CCNCSC

bond: radicals formed, bond dissociation enthalpy (eV)
- C-S: C#CCN[CH2] + C[S], 2.940
- C-N: C#C[CH2] + CSC[NH], 3.088
- C-S: C#CCNC[S] + [CH3] (methyl radical), 3.200
- C-N: C#CC[NH] + [CH2]SC, 3.367
- C-H: C#C[CH]NCSC + [H] (hydrogen atom), 3.549
- C-H: C#CCN[CH]SC + [H] (hydrogen atom), 3.928
- C-H: C#CCNCS[CH2] + [H] (hydrogen atom), 4.076
- N-H: C#CC[N]CSC + [H] (hydrogen atom), 4.191
- C-C: [C]#C + [CH2]NCSC, 5.078
- C-H: [C]#CCNCSC + [H] (hydrogen atom), 5.754

C#CCNCc1ccccc1

- C-N: C#C[CH2] + [NH]Cc1ccccc1, 3.116
- C-N: C#CC[NH] + [CH2]c1ccccc1 (benzyl radical), 3.141
- C-H: C#C[CH]NCc1ccccc1 + [H] (hydrogen atom), 3.552
- C-H: C#CCN[CH]c1ccccc1 + [H] (hydrogen atom), 3.569
- C-C: C#CCN[CH2] + [c]1ccccc1 (phenyl radical), 4.197
- N-H: C#CC[N]Cc1ccccc1 + [H] (hydrogen atom), 4.223
- C-H: C#CCNCc1c[c]ccc1 + [H] (hydrogen atom), 4.875
- C-H: C#CCNCc1cc[c]cc1 + [H] (hydrogen atom), 4.891
- C-H: C#CCNCc1[c]cccc1 + [H] (hydrogen atom), 4.895
- C-C: [C]#C + [CH2]NCc1ccccc1, 5.083
- C-H: [C]#CCNCc1ccccc1 + [H] (hydrogen atom), 5.741

C1CC1CNCC1CC1

- C-N: [CH2]C1CC1 + [NH]CC1CC1, 3.487
- C-H: [CH](NCC1CC1)C1CC1 + [H] (hydrogen atom), 3.948
- C-C: [CH]1CC1 + [CH2]NCC1CC1, 3.957
- N-H: C1CC1C[N]CC1CC1 + [H] (hydrogen atom), 4.098
- C-H: C1C[C]1CNCC1CC1 + [H] (hydrogen atom), 4.658
- C-H: [CH]1CC1CNCC1CC1 + [H] (hydrogen atom), 4.722

C=CCNCC#N

- C-N: [CH2]C=C (allyl radical) + N#CC[NH], 3.099
- C-N: C=CC[NH] + [CH2]C#N, 3.296
- C-H: C=C[CH]NCC#N + [H] (hydrogen atom), 3.487
- C-H: C=CCN[CH]C#N + [H] (hydrogen atom), 3.660
- C-C: [CH]=C (vinyl radical) + [CH2]NCC#N, 4.129
- N-H: C=CC[N]CC#N + [H] (hydrogen atom), 4.264
- C-H: C=[C]CNCC#N + [H] (hydrogen atom), 4.744
- C-H: [CH]=CCNCC#N + [H] (hydrogen atom), 4.848
- C-C: [CH2]NCC=C + [C]#N, 4.888